Enthalpies of homolysis, calculated (gas phase, 298.15 K, some bonds left out, ±2 kJ/mol)

Oc1nc(Cc2ccccc2)c[nH]1:

bond	radicals formed	enthalpy of homolysis (kJ/mol)
C-O	hydroxyl radical, [OH] + [c]1nc(Cc2ccccc2)c[nH]1	498
C-C	Oc1n[c]c[nH]1 + benzyl radical, [CH2]c1ccccc1	411
C-C	[CH2]c1c[nH]c(O)n1 + phenyl radical, [c]1ccccc1	381
O-H	[O]c1nc(Cc2ccccc2)c[nH]1 + hydrogen atom, [H]	321
C-H	Oc1nc([CH]c2ccccc2)c[nH]1 + hydrogen atom, [H]	338
C-H	Oc1nc(Cc2[c]cccc2)c[nH]1 + hydrogen atom, [H]	472
C-H	Oc1nc(Cc2c[c]ccc2)c[nH]1 + hydrogen atom, [H]	471
C-H	Oc1nc(Cc2cc[c]cc2)c[nH]1 + hydrogen atom, [H]	472
C-H	Oc1nc(Cc2ccccc2)[c][nH]1 + hydrogen atom, [H]	508
N-H	OC1=NC(Cc2ccccc2)=C[N]1 + hydrogen atom, [H]	360

CC(=Cc1ccc(C)cc1)S(C)(=O)=O:

bond	radicals formed	enthalpy of homolysis (kJ/mol)
C-C	methyl radical, [CH3] + Cc1ccc(C=[C]S(C)(=O)=O)cc1	426
C-C	[CH]=C(C)S(C)(=O)=O + Cc1cc[c]cc1	487
C-C	CC(=Cc1cc[c]cc1)S(C)(=O)=O + methyl radical, [CH3]	434
C-S	C[C]=Cc1ccc(C)cc1 + C[S](=O)=O	329
C-S	CC(=Cc1ccc(C)cc1)[S](=O)=O + methyl radical, [CH3]	298
C-H	[CH2]C(=Cc1ccc(C)cc1)S(C)(=O)=O + hydrogen atom, [H]	363
C-H	CC(=[C]c1ccc(C)cc1)S(C)(=O)=O + hydrogen atom, [H]	430
C-H	CC(=Cc1[c]cc(C)cc1)S(C)(=O)=O + hydrogen atom, [H]	464
C-H	CC(=Cc1c[c]c(C)cc1)S(C)(=O)=O + hydrogen atom, [H]	471
C-H	[CH2]c1ccc(C=C(C)S(C)(=O)=O)cc1 + hydrogen atom, [H]	372
C-H	[CH2]S(=O)(=O)C(C)=Cc1ccc(C)cc1 + hydrogen atom, [H]	435

CC1(S(=O)(=O)c2ccc(F)s2)CS1:

bond	radicals formed	enthalpy of homolysis (kJ/mol)
C-C	methyl radical, [CH3] + O=S(=O)([C]1CS1)c1ccc(F)s1	394
C-S	C[C]1CS1 + O=[S](=O)c1ccc(F)s1	304
C-S	CC1([S](=O)=O)CS1 + Fc1cc[c]s1	367
C-F	CC1(S(=O)(=O)c2cc[c]s2)CS1 + fluorine atom, [F]	518
C-H	[CH2]C1(S(=O)(=O)c2ccc(F)s2)CS1 + hydrogen atom, [H]	418
C-H	CC1(S(=O)(=O)c2[c]cc(F)s2)CS1 + hydrogen atom, [H]	491
C-H	CC1(S(=O)(=O)c2c[c]c(F)s2)CS1 + hydrogen atom, [H]	495
C-H	CC1(S(=O)(=O)c2ccc(F)s2)[CH]S1 + hydrogen atom, [H]	427

OCCCC=CC1CC1:

bond	radicals formed	enthalpy of homolysis (kJ/mol)
C-O	hydroxyl radical, [OH] + [CH2]CCC=CC1CC1	397
C-C	[CH2]O + [CH2]CC=CC1CC1	367
C-C	[CH2]CO + [CH2]C=CC1CC1	309
C-C	[CH2]CCO + [CH]=CC1CC1	424
C-C	[CH]=CCCCO + [CH]1CC1	463
O-H	[O]CCCC=CC1CC1 + hydrogen atom, [H]	437
C-H	O[CH]CCC=CC1CC1 + hydrogen atom, [H]	397
C-H	OC[CH]CC=CC1CC1 + hydrogen atom, [H]	416
C-H	OCC[CH]C=CC1CC1 + hydrogen atom, [H]	355
C-H	OCCC[C]=CC1CC1 + hydrogen atom, [H]	453
C-H	OCCCC=[C]C1CC1 + hydrogen atom, [H]	449
C-H	OCCCC=C[C]1CC1 + hydrogen atom, [H]	401
C-H	OCCCC=CC1[CH]C1 + hydrogen atom, [H]	457

CC(=O)NC1CNCCC1(C)C(N)NO:

bond	radicals formed	enthalpy of homolysis (kJ/mol)
C-C	methyl radical, [CH3] + CC1(C(N)NO)CCNCC1N[C]=O	378
C-N	acetyl radical, C[C]=O + CC1(C(N)NO)CCNCC1[NH]	424
C-N	CC([NH])=O + CC1(C(N)NO)[CH]CNCC1	427
C-C	CC(=O)NC1CNCC[C]1C(N)NO + methyl radical, [CH3]	361
C-C	C[C]1CCNCC1NC(C)=O + N[CH]NO	349
C-N	CC(=O)NC1CNCCC1(C)[CH]NO + amino radical, [NH2]	365
C-N	CC(=O)NC1CNCCC1(C)[CH]N + [NH]O	286
N-O	CC(=O)NC1CNCCC1(C)C([NH])N + hydroxyl radical, [OH]	282
C-H	[CH2]C(=O)NC1CNCCC1(C)C(N)NO + hydrogen atom, [H]	429
C-H	CC(=O)N[C]1CNCCC1(C)C(N)NO + hydrogen atom, [H]	405
C-H	CC(=O)NC1[CH]NCCC1(C)C(N)NO + hydrogen atom, [H]	389
N-H	CC(=O)NC1C[N]CCC1(C)C(N)NO + hydrogen atom, [H]	409
C-H	CC(=O)NC1CN[CH]CC1(C)C(N)NO + hydrogen atom, [H]	395
C-H	CC(=O)NC1CNC[CH]C1(C)C(N)NO + hydrogen atom, [H]	428
C-H	[CH2]C1(C(N)NO)CCNCC1NC(C)=O + hydrogen atom, [H]	432
C-H	CC(=O)NC1CNCCC1(C)[C](N)NO + hydrogen atom, [H]	393
N-H	CC(=O)NC1CNCCC1(C)C([NH])NO + hydrogen atom, [H]	428
N-H	CC(=O)NC1CNCCC1(C)C(N)[N]O + hydrogen atom, [H]	342
O-H	CC(=O)NC1CNCCC1(C)C(N)N[O] + hydrogen atom, [H]	320

CNC(=O)OCCN:

bond	radicals formed	enthalpy of homolysis (kJ/mol)
C-N	methyl radical, [CH3] + [NH]C(=O)OCCN	396
C-N	C[NH] + NCCO[C]=O	423
C-O	CN[C]=O + NCC[O]	414
C-O	CNC([O])=O + [CH2]CN	377
C-C	[CH2]OC(=O)NC + [CH2]N	345
C-N	[CH2]COC(=O)NC + amino radical, [NH2]	364
C-H	[CH2]NC(=O)OCCN + hydrogen atom, [H]	393
N-H	C[N]C(=O)OCCN + hydrogen atom, [H]	448
C-H	CNC(=O)O[CH]CN + hydrogen atom, [H]	411
C-H	CNC(=O)OC[CH]N + hydrogen atom, [H]	384
N-H	CNC(=O)OCC[NH] + hydrogen atom, [H]	420

C=CCC=CCOCC=C:

bond	radicals formed	enthalpy of homolysis (kJ/mol)
C-C	vinyl radical, [CH]=C + [CH2]C=CCOCC=C	360
C-C	allyl radical, [CH2]C=C + [CH]=CCOCC=C	362
C-C	[CH]=CCC=C + [CH2]OCC=C	409
C-O	[CH2]C=CCC=C + C=CC[O]	297
C-O	C=CCC=CC[O] + allyl radical, [CH2]C=C	296
C-C	[CH2]OCC=CCC=C + vinyl radical, [CH]=C	405
C-H	[CH]=CCC=CCOCC=C + hydrogen atom, [H]	465
C-H	C=[C]CC=CCOCC=C + hydrogen atom, [H]	453
C-H	C=C[CH]C=CCOCC=C + hydrogen atom, [H]	315
C-H	C=CC[C]=CCOCC=C + hydrogen atom, [H]	456
C-H	C=CCC=[C]COCC=C + hydrogen atom, [H]	460
C-H	C=CCC=C[CH]OCC=C + hydrogen atom, [H]	339
C-H	C=C[CH]OCC=CCC=C + hydrogen atom, [H]	336
C-H	C=[C]COCC=CCC=C + hydrogen atom, [H]	457
C-H	[CH]=CCOCC=CCC=C + hydrogen atom, [H]	466

CC(=O)Nc1ccc(N)c2nn[nH]c12:

bond	radicals formed	enthalpy of homolysis (kJ/mol)
C-C	methyl radical, [CH3] + Nc1ccc(N[C]=O)c2[nH]nnc12	377
C-N	acetyl radical, C[C]=O + [NH]c1ccc(N)c2nn[nH]c12	325
C-N	CC([NH])=O + Nc1cc[c]c2[nH]nnc12	478
C-N	CC(=O)Nc1cc[c]c2nn[nH]c12 + amino radical, [NH2]	456
C-H	[CH2]C(=O)Nc1ccc(N)c2nn[nH]c12 + hydrogen atom, [H]	408
N-H	CC(=O)[N]c1ccc(N)c2nn[nH]c12 + hydrogen atom, [H]	362
C-H	CC(=O)Nc1[c]cc(N)c2nn[nH]c12 + hydrogen atom, [H]	472
C-H	CC(=O)Nc1c[c]c(N)c2nn[nH]c12 + hydrogen atom, [H]	479
N-H	CC(=O)Nc1ccc([NH])c2nn[nH]c12 + hydrogen atom, [H]	369
N-H	CC(=O)Nc1ccc(N)c2c1[N]N=N2 + hydrogen atom, [H]	395